# Computed reaction enthalpies from bond strengths (gas phase, 298.15 K, bond dissociation enthalpies in kJ/mol, machine-learned potential, ±2 kJ/mol)

CP(C)(=O)CC1CC1 + Br -> CP(C)(=O)CBr + C1CC1; broken C-C in CP(C)(=O)CC1CC1 413, Br-H in Br 365; formed C-Br in CP(C)(=O)CBr 292, C-H in C1CC1 455; ΔH 778 - 747 = 31 kJ/mol